Conformers of C=CO[C@@H](/C=C/C#CC)c1ccc(N)cc1, calculated (isolated molecules, atoms numbered as in the SMILES, hydrogens last, ±0.1 kcal/mol)

conformer: shape | relative energy (kcal/mol)
1: C1-C2-O3-C4 4°; C2-O3-C4-C5 161°; O3-C4-C5-C6 130°; O3-C4-C10-C11 146°; C12-C13-N14-H28 157° | 0.00
2: C1-C2-O3-C4 3°; C2-O3-C4-C5 164°; O3-C4-C5-C6 0°; O3-C4-C10-C11 142°; C12-C13-N14-H28 -26° | 0.25
3: C1-C2-O3-C4 3°; C2-O3-C4-C5 165°; O3-C4-C5-C6 0°; O3-C4-C10-C11 143°; C12-C13-N14-H28 157° | 0.26
4: C1-C2-O3-C4 -8°; C2-O3-C4-C5 82°; O3-C4-C5-C6 7°; O3-C4-C10-C11 -73°; C12-C13-N14-H28 -156° | 0.77